Bond dissociation enthalpy by substituent, computed (gas phase, 298.15 K, machine-learned potential, ±2 kJ/mol)

substituent: molecule; product; bond dissociation enthalpy (kJ/mol)
hydroxymethyl: CC#CCC(Cl)CO; CC#C[CH]C(Cl)CO + [H]; 372.0
acetoxy: CC#CCC(Cl)OC(C)=O; CC#C[CH]C(Cl)OC(C)=O + [H]; 375.8
H: CC#CCCCl; CC#C[CH]CCl + [H]; 372.5
4-cyanophenyl: CC#CCC(Cl)c1ccc(C#N)cc1; CC#C[CH]C(Cl)c1ccc(C#N)cc1 + [H]; 373.8
methyl: CC#CCC(C)Cl; CC#C[CH]C(C)Cl + [H]; 373.7
formyl: CC#CCC(Cl)C=O; CC#C[CH]C(Cl)C=O + [H]; 371.1
propargyl: C#CCC(Cl)CC#CC; C#CCC(Cl)[CH]C#CC + [H]; 375.0

acetoxy: CC(=O)OCC(N)COC(C)=O; CC(=O)OC[CH]COC(C)=O + [NH2]; 366.4
bromo: CC(=O)OCC(N)CBr; CC(=O)OC[CH]CBr + [NH2]; 355.5
dimethylamino: CC(=O)OCC(N)CN(C)C; CC(=O)OC[CH]CN(C)C + [NH2]; 366.1
amino: CC(=O)OCC(N)CN; CC(=O)OC[CH]CN + [NH2]; 372.1
acetamido: CC(=O)NCC(N)COC(C)=O; CC(=O)NC[CH]COC(C)=O + [NH2]; 366.0
tert-butyl: CC(=O)OCC(N)CC(C)(C)C; CC(=O)OC[CH]CC(C)(C)C + [NH2]; 351.7
acetyl: CC(=O)CC(N)COC(C)=O; CC(=O)C[CH]COC(C)=O + [NH2]; 366.8
carboxy: CC(=O)OCC(N)CC(=O)O; CC(=O)OC[CH]CC(=O)O + [NH2]; 369.9
methoxycarbonyl: COC(=O)CC(N)COC(C)=O; COC(=O)C[CH]COC(C)=O + [NH2]; 368.7
trifluoromethyl: CC(=O)OCC(N)CC(F)(F)F; CC(=O)OC[CH]CC(F)(F)F + [NH2]; 366.1
benzyl: CC(=O)OCC(N)CCc1ccccc1; CC(=O)OC[CH]CCc1ccccc1 + [NH2]; 358.5
methyl: CCC(N)COC(C)=O; CC[CH]COC(C)=O + [NH2]; 365.4
aminomethyl: CC(=O)OCC(N)CCN; CC(=O)OC[CH]CCN + [NH2]; 367.6
chloro: CC(=O)OCC(N)CCl; CC(=O)OC[CH]CCl + [NH2]; 363.9
ethynyl: C#CCC(N)COC(C)=O; C#CC[CH]COC(C)=O + [NH2]; 369.4
methylthio: CSCC(N)COC(C)=O; CSC[CH]COC(C)=O + [NH2]; 358.8
methylsulfonyl: CC(=O)OCC(N)CS(C)(=O)=O; CC(=O)OC[CH]CS(C)(=O)=O + [NH2]; 358.0
formyl: CC(=O)OCC(N)CC=O; CC(=O)OC[CH]CC=O + [NH2]; 363.0
H: CC(=O)OCC(C)N; C[CH]COC(C)=O + [NH2]; 364.9
mercapto: CC(=O)OCC(N)CS; CC(=O)OC[CH]CS + [NH2]; 363.4

aminomethyl: CN(C)C(N)C(=O)OCCN; CN(C)[CH]C(=O)OCCN + [NH2]; 291.6
methoxycarbonyl: COC(=O)COC(=O)C(N)N(C)C; COC(=O)COC(=O)[CH]N(C)C + [NH2]; 299.0
fluoro: CN(C)C(N)C(=O)OCF; CN(C)[CH]C(=O)OCF + [NH2]; 288.3
benzyl: CN(C)C(N)C(=O)OCCc1ccccc1; CN(C)[CH]C(=O)OCCc1ccccc1 + [NH2]; 293.4
phenyl: CN(C)C(N)C(=O)OCc1ccccc1; CN(C)[CH]C(=O)OCc1ccccc1 + [NH2]; 298.7
formyl: CN(C)C(N)C(=O)OCC=O; CN(C)[CH]C(=O)OCC=O + [NH2]; 293.3
ethynyl: C#CCOC(=O)C(N)N(C)C; C#CCOC(=O)[CH]N(C)C + [NH2]; 292.9
methylthio: CSCOC(=O)C(N)N(C)C; CSCOC(=O)[CH]N(C)C + [NH2]; 293.9
H: COC(=O)C(N)N(C)C; COC(=O)[CH]N(C)C + [NH2]; 295.0
dimethylamino: CN(C)COC(=O)C(N)N(C)C; CN(C)[CH]C(=O)OCN(C)C + [NH2]; 299.7
amino: CN(C)C(N)C(=O)OCN; CN(C)[CH]C(=O)OCN + [NH2]; 301.4
bromo: CN(C)C(N)C(=O)OCBr; CN(C)[CH]C(=O)OCBr + [NH2]; 284.0
acetoxy: CC(=O)OCOC(=O)C(N)N(C)C; CC(=O)OCOC(=O)[CH]N(C)C + [NH2]; 289.1
cyclopropyl: CN(C)C(N)C(=O)OCC1CC1; CN(C)[CH]C(=O)OCC1CC1 + [NH2]; 296.8
tert-butyl: CN(C)C(N)C(=O)OCC(C)(C)C; CN(C)[CH]C(=O)OCC(C)(C)C + [NH2]; 296.9
chloro: CN(C)C(N)C(=O)OCCl; CN(C)[CH]C(=O)OCCl + [NH2]; 289.1
vinyl: C=CCOC(=O)C(N)N(C)C; C=CCOC(=O)[CH]N(C)C + [NH2]; 295.2
methyl: CCOC(=O)C(N)N(C)C; CCOC(=O)[CH]N(C)C + [NH2]; 295.7
methoxy: COCOC(=O)C(N)N(C)C; COCOC(=O)[CH]N(C)C + [NH2]; 290.8
methylsulfonyl: CN(C)C(N)C(=O)OCS(C)(=O)=O; CN(C)[CH]C(=O)OCS(C)(=O)=O + [NH2]; 287.7